Proton affinities, computed (gas phase, 298.15 K, ±0.018 eV)

**CC#CC=CP**

| ion formed | atom | proton affinity (eV) |
| --- | --- | --- |
| CC#CC=C[PH3+] | P | 9.049 |

**CC(C)(C)C=CP**

| ion formed | atom | proton affinity (eV) |
| --- | --- | --- |
| CC(C)(C)C=C[PH3+] | P | 9.129 |

**CCC=CP**

| ion formed | atom | proton affinity (eV) |
| --- | --- | --- |
| CCC=C[PH3+] | P | 9.085 |

**COCC=CP**

| ion formed | atom | proton affinity (eV) |
| --- | --- | --- |
| COCC=C[PH3+] | P | 9.395 |
| C[OH+]CC=CP | O | 8.688 |

**CP(C)C=CP**

| ion formed | atom | proton affinity (eV) |
| --- | --- | --- |
| C[PH+](C)C=CP | P | 9.883 |
| CP(C)C=C[PH3+] | P | 9.120 |

**CS(=O)C=CP**

| ion formed | atom | proton affinity (eV) |
| --- | --- | --- |
| CS(=O)C=C[PH3+] | P | 9.282 |
| CS(=[OH+])C=CP | O | 9.257 |